## Enthalpies of homolysis of NCC=Cc1cccc(C(F)(F)F)c1 (calculated, isolated molecules, 298.15 K, machine-learned potential, ±0.6 kcal/mol)

bond: radicals formed | enthalpy of homolysis (kcal/mol)
- C-N: amino radical, [NH2] + [CH2]C=Cc1cccc(C(F)(F)F)c1 | 66.7
- C-C: [CH2]N + [CH]=Cc1cccc(C(F)(F)F)c1 | 93.8
- C-C: [CH]=CCN + FC(F)(F)c1c[c]ccc1 | 117.4
- C-C: NCC=Cc1c[c]ccc1 + F[C](F)F | 110.6
- C-F: NCC=Cc1cccc([C](F)F)c1 + fluorine atom, [F] | 119.2
- N-H: [NH]CC=Cc1cccc(C(F)(F)F)c1 + hydrogen atom, [H] | 100.1
- C-H: N[CH]C=Cc1cccc(C(F)(F)F)c1 + hydrogen atom, [H] | 72.9
- C-H: NC[C]=Cc1cccc(C(F)(F)F)c1 + hydrogen atom, [H] | 107.8
- C-H: NCC=[C]c1cccc(C(F)(F)F)c1 + hydrogen atom, [H] | 104.4
- C-H: NCC=Cc1[c]ccc(C(F)(F)F)c1 + hydrogen atom, [H] | 112.5
- C-H: NCC=Cc1c[c]cc(C(F)(F)F)c1 + hydrogen atom, [H] | 113.2
- C-H: NCC=Cc1cc[c]c(C(F)(F)F)c1 + hydrogen atom, [H] | 114.5
- C-H: NCC=Cc1[c]c(C(F)(F)F)ccc1 + hydrogen atom, [H] | 114.3